Geometry, calculated (gas phase, Å, at the energy minimum):

O=C(N[C@H](B(O)O)S(=O)(=O)c1ncn[nH]1)[C@H]1CCCCCN1, C10H18BN5O5S:

40
O=C(N[C@H](B(O)O)S(=O)(=O)c1ncn[nH]1)[C@H]1CCCCCN1
C 0.2850 -0.3213 0.9022
C -1.6583 2.2378 -1.3037
N 1.5739 -0.0449 0.5311
H 2.3249 -1.6665 1.5566
C -0.9440 -2.6990 -1.5557
H -0.6549 1.4765 1.4082
H 4.5091 -0.1446 -0.8987
O 0.0013 -1.3450 1.4969
H -1.9764 -0.7290 1.1234
C -0.4550 1.4884 -0.7320
C -2.5235 2.9734 -0.2776
N -2.0648 0.1399 0.6099
H 5.1809 0.3685 2.3653
H -4.2875 2.6950 0.9285
H -3.8982 0.3404 1.5511
H -1.9167 -2.4405 -1.9329
N 0.1319 -1.8765 -1.6507
N -0.7140 -3.8566 -0.9506
B 4.0274 -0.3135 0.9762
O 3.4182 -3.2989 -0.3371
O 4.8178 0.1294 -0.0249
H 1.7366 0.7095 -0.1135
H -2.6648 1.4378 2.1725
N 0.5846 -3.7612 -0.6335
H 0.3499 2.2087 -0.5501
C 1.0707 -2.5861 -1.0574
H -1.8978 3.4201 0.5021
O 3.1798 -1.2959 -1.8116
C 2.6062 -1.0286 0.7205
H -3.0254 3.8045 -0.7751
H 1.0730 -4.5014 -0.1581
H -1.2832 2.9458 -2.0442
S 2.7224 -2.1040 -0.7138
C -3.5953 2.0817 0.3470
H -0.1041 0.7715 -1.4766
H -2.2902 1.5304 -1.8416
C -3.0684 0.9822 1.2545
C -0.7490 0.7521 0.5815
O 4.3499 -0.1040 2.2718
H -4.1717 1.6238 -0.4603

Rotational constants (GHz): 0.401, 0.191, 0.155

O=C(N[C@H](B(O)O)S(=O)(=O)c1ncn[nH]1)[C@@H]1CCCCCN1, C10H18BN5O5S:

40
O=C(N[C@H](B(O)O)S(=O)(=O)c1ncn[nH]1)[C@@H]1CCCCCN1
H 2.0345 0.6853 -2.3840
C 0.7515 0.1402 1.5377
C 2.1766 0.5370 1.1625
H 0.6098 -0.7315 -0.2518
N -5.4635 -2.4968 -0.8691
H 1.1439 3.5883 -0.0877
H 3.2243 2.4069 0.9925
S -1.9156 -0.9682 -0.9850
H 1.9087 3.1276 -2.3179
N -4.5288 -0.5445 -0.1997
O -1.7603 0.2767 -1.6657
O 0.2620 0.4380 2.6279
C -1.3536 -0.7617 0.6955
H 3.2920 3.2201 -1.2477
H 4.0715 -0.4350 -1.4367
H 2.9751 -1.1104 0.2989
H -3.6818 -3.2588 -1.5774
B -1.7075 -1.9242 1.7479
C 1.4956 2.5747 -0.2842
H 2.7839 0.3129 2.0453
H -1.8389 0.1634 1.0284
N -4.1572 -2.4709 -1.1707
O -2.4674 -2.9821 1.3653
C 3.5670 0.3912 -0.9362
C 2.4159 2.6142 -1.4997
H 4.3431 0.9682 -0.4190
H 3.5805 1.3985 -2.8191
H 0.6051 1.9801 -0.5068
N 2.6100 -0.2210 -0.0106
O -1.3467 -2.1637 -1.5374
N 0.0774 -0.5197 0.5861
C 2.1903 2.0572 0.9775
H 1.7123 2.4660 1.8675
C -5.6416 -1.3191 -0.2861
C -3.6228 -1.3126 -0.7679
C 2.8828 1.2509 -1.9918
H -0.7463 -0.9787 3.1305
H -2.6267 -3.5813 2.0992
H -6.6039 -1.0119 0.0817
O -1.2511 -1.8049 3.0074

Rotational constants (GHz): 0.506, 0.160, 0.141

CC(C)(C)/C=C/[C@H](O)OC(F)(F)F, C8H13F3O2:

26
CC(C)(C)/C=C/[C@H](O)OC(F)(F)F
H -2.3871 1.0184 1.1854
H 0.5383 0.8136 -1.1356
H -3.6730 -0.0883 0.6823
C -2.6194 -0.0217 0.9576
H -2.4666 -0.6107 1.8626
C -1.7410 -0.5369 -0.1869
C -1.9708 0.3167 -1.4274
F 4.1233 1.7339 -0.9871
C 3.7355 1.8446 0.2900
H -1.5158 -2.3857 -1.3080
C 0.6839 0.1855 -0.2674
H -3.0195 0.2667 -1.7205
C 2.0810 0.1686 0.2534
H 3.0860 -0.6417 1.6690
H -0.0923 -1.1154 1.1519
H -3.1687 -2.0566 -0.7714
H -1.9602 -2.6232 0.3852
C -2.1171 -1.9906 -0.4891
O 2.4439 1.5635 0.4643
H 2.7748 -0.2259 -0.4933
F 4.5428 1.0221 0.9918
H -1.7239 1.3622 -1.2410
F 3.9663 3.0810 0.6844
O 2.1604 -0.5359 1.4381
H -1.3703 -0.0349 -2.2670
C -0.3104 -0.5094 0.2788

Rotational constants (GHz): 1.818, 0.305, 0.293

C#CC1=CCC[C@H]1c1ccc(C)cc1, C14H14:

28
C#CC1=CCC[C@H]1c1ccc(C)cc1
H 3.6630 -0.3159 0.5429
H 4.0836 -2.7226 0.8751
C -2.9174 1.9989 0.9265
C -2.9180 1.6297 -0.5288
C -0.9674 0.6633 -3.4029
C -0.0822 -1.0758 0.0812
H 0.4936 -3.1366 0.0361
H -1.7148 0.4264 1.7863
C 2.6115 -0.5378 0.4121
C -1.3281 0.9543 -2.2872
C -1.6926 1.2888 -0.9541
C 3.1947 -2.9888 0.3061
C 0.3327 0.2515 0.1965
C 2.2002 -1.8625 0.2939
C 0.8370 -2.1141 0.1300
H -0.6600 0.4076 -4.3860
H -3.7660 1.5857 1.4714
C 1.6908 0.5043 0.3605
H 3.5118 -3.2358 -0.7079
H -1.1335 -1.2962 -0.0575
C -1.5715 1.4419 1.4159
H 2.0339 1.5278 0.4472
H -0.1177 2.3151 0.0488
C -0.6675 1.3755 0.1661
H -3.7872 1.6881 -1.1678
H 2.7641 -3.8875 0.7444
H -2.9678 3.0862 1.0348
H -1.1251 2.0286 2.2165

Rotational constants (GHz): 1.326, 0.429, 0.375

CS(=O)(=O)[C@H]1CCC[C@@H]2C[C@H](C=O)S[C@@H]2C1, C11H18O3S2:

34
CS(=O)(=O)[C@H]1CCC[C@@H]2C[C@H](C=O)S[C@@H]2C1
H 1.5835 -0.6772 -3.8416
H -0.0484 1.7765 -0.9656
O 0.8904 -2.2390 -4.9153
C 0.9318 -1.5683 -3.9152
S -1.5124 2.0195 1.6438
H 0.6720 2.5064 1.1894
H 2.0033 -1.1020 0.8281
H 1.4415 -2.9633 -1.3602
C 0.1537 1.5447 1.1593
H -0.6786 -0.9703 2.2526
C -0.5331 -0.2762 -0.5628
H 1.2430 -2.5898 1.3268
H -0.5940 -2.3472 -0.1003
C 0.1277 -1.8461 -2.6729
O -2.3389 0.8495 1.7700
H -1.4413 3.7792 0.0631
C 0.2630 0.9982 -0.2688
H -3.0796 3.3646 0.6302
C 1.0317 -1.5556 1.0500
C 1.0197 -1.9609 -1.4430
H -0.4803 -2.7346 -2.8286
H 1.8529 -1.2563 -1.5361
H 0.7886 -1.2550 3.1598
H 0.4433 1.0927 3.2321
O -1.3795 2.9049 2.7652
S -0.9387 -0.4038 -2.3435
C 0.7399 0.6667 2.2723
H -2.2828 2.3242 -0.5793
C 0.1853 -1.5898 -0.2220
H 1.8263 0.7714 2.2125
H -1.4863 -0.2352 -0.0408
H 1.3230 0.8290 -0.4787
C 0.4018 -0.8235 2.2359
C -2.1286 2.9664 0.2833

Rotational constants (GHz): 0.896, 0.253, 0.218

CCCC(=C=O)c1ccc(C)cc1, C12H14O:

27
CCCC(=C=O)c1ccc(C)cc1
C -0.8583 -2.5417 1.0767
C -0.6921 -0.8004 -0.6065
C -1.5894 -3.7006 1.6925
H 2.0223 -0.7729 1.4110
C 1.2813 0.7159 -0.7536
C 0.3807 -2.1278 1.5695
C 0.6583 1.6220 -1.7945
O 3.6376 1.1695 -0.1100
C 0.1809 3.5669 -0.2362
H 1.4428 2.2143 -2.2695
H -2.3433 -2.1459 -0.4149
H -1.3857 -3.7702 2.7597
H 0.6367 3.0576 0.6123
C 2.5321 0.9530 -0.4053
H -1.1332 -0.2971 -1.4550
C 0.5495 -0.3915 -0.1159
H -1.2823 -4.6425 1.2360
H -1.1835 1.9823 -0.7342
H 0.2262 1.0014 -2.5824
H 0.8088 -2.6336 2.4256
C -0.4011 2.5656 -1.2221
C 1.0694 -1.0736 0.9916
C -1.3800 -1.8556 -0.0152
H -0.8723 3.0947 -2.0528
H -0.5894 4.2337 0.1474
H 0.9489 4.1793 -0.7111
H -2.6650 -3.6026 1.5566

Rotational constants (GHz): 1.371, 0.464, 0.384